Conformers (computed, gas phase, atoms numbered as in the SMILES, hydrogens last, machine-learned potential, ±0.4 kJ/mol)

**c1nnc2c(n1)OCC[C@H]1CCCCSC[C@H]21**

conformer: shape; relative energy (kJ/mol)
- 1: differs in other angles; 0.00
- 2: differs in other angles; 2.05
- 3: differs in other angles; 6.74
- 4: differs in other angles; 11.71
- 5: differs in other angles; 15.46

**c1nnc2c(n1)SCNC2**

- 1: differs in other angles; 0.00
- 2: differs in other angles; 12.55

**c1nnc2c3c(ccc2n1)CCSC3**

- 1: differs in other angles; 0.00
- 2: differs in other angles; 4.89

**c1nnc2c[nH]cc2c1OC[C@H]1CCCOC1**

conformer: shape | relative energy (kJ/mol)
- 1: C8-C9-O10-C11 179°; C9-O10-C11-C12 179°; O10-C11-C12-C13 -62°; C11 on C12 equatorial | 0.00
- 2: C8-C9-O10-C11 179°; C9-O10-C11-C12 -179°; O10-C11-C12-C13 61°; C11 on C12 equatorial | 0.51
- 3: C8-C9-O10-C11 179°; C9-O10-C11-C12 179°; O10-C11-C12-C13 170°; C11 on C12 axial | 1.13
- 4: C8-C9-O10-C11 175°; C9-O10-C11-C12 102°; O10-C11-C12-C13 -63°; C11 on C12 equatorial | 8.15